Bonds broken and formed, computed (isolated molecules, 298.15 K, bond dissociation enthalpies in kJ/mol, machine-learned potential, ±1.8 kJ/mol)

O=CC(=O)F + ClCl -> O=CCl + O=C(F)Cl
Broken: C-C in O=CC(=O)F 330, Cl-Cl in ClCl 242
Formed: C-Cl in O=CCl 347, C-Cl in O=C(F)Cl 356
ΔH = 572 - 703 = -131 kJ/mol